Computed reaction thermochemistry (gas phase, 298.15 K, machine-learned potential, ±0.03 eV)

reaction	heat of reaction (eV)
BrC1CCN(Cc2ccccc2)CC1 + C (methane) → CN1CCC(Br)CC1 + Cc1ccccc1 (toluene)	0.187
BrC1CCN(Cc2ccccc2)CC1 + ClCl (chlorine) → Clc1ccc(CN2CCC(Br)CC2)cc1 + Cl (hydrogen chloride)	-1.268
BrC1CCN(c2ccccc2)CC1 + ClCl (chlorine) → Clc1ccccc1N1CCC(Br)CC1 + Cl (hydrogen chloride)	-1.246
BrC1CCN(c2ccccc2)CC1 + ClCl (chlorine) → ClC1CN(c2ccccc2)CCC1Br + Cl (hydrogen chloride)	-1.271
BrC1CCNCC1 + ClCl (chlorine) → ClC1CNCCC1Br + Cl (hydrogen chloride)	-1.334
BrC1CCNCC1 + Cl (hydrogen chloride) → ClC1CCNCC1 + Br (hydrogen bromide)	0.068
BrN1CCC(C2CC2)CC1 + [H][H] (hydrogen) → CCCC1CCN(Br)CC1	-1.593
BrN1CCC(C2CC2)CC1 + [H][H] (hydrogen) → CC(C)C1CCN(Br)CC1	-1.619
BrN1CCC(c2ccccc2)CC1 + ClCl (chlorine) → Clc1cccc(C2CCN(Br)CC2)c1 + Cl (hydrogen chloride)	-1.283
BrN1CCC(c2ccccc2)CC1 + O[N+](=O)[O-] (nitric acid) → O=[N+]([O-])c1cccc(C2CCN(Br)CC2)c1 + O (water)	-1.328
BrN1CCCCC1 + ClCl (chlorine) → ClC1CCCN(Br)C1 + Cl (hydrogen chloride)	-1.335
BrN1CCCCC1 + ClCl (chlorine) → ClC1CCN(Br)CC1 + Cl (hydrogen chloride)	-1.354
C#CC1CCN(Br)CC1 + C (methane) → C#C (acetylene) + CC1CCN(Br)CC1	0.264
C#CC1CCN(Br)CC1 + ClCl (chlorine) → C#CC1CCN(Br)CC1Cl + Cl (hydrogen chloride)	-1.257
C#CC1CCN(C#C)CC1 + C (methane) → C#C (acetylene) + C#CN1CCC(C)CC1	0.266
C#CC1CCN(C#C)CC1 + [H][H] (hydrogen) → C#CC1CCN(C=C)CC1	-2.022
C#CC1CCN(C(C)C)CC1 + ClCl (chlorine) → C#CC1(Cl)CCN(C(C)C)CC1 + Cl (hydrogen chloride)	-1.284
C#CC1CCN(C(C)C)CC1 + [H][H] (hydrogen) → C=CC1CCN(C(C)C)CC1	-1.724
C#CC1CCN(C(F)(F)F)CC1 + C (methane) → C#C (acetylene) + CC1CCN(C(F)(F)F)CC1	0.261
C#CC1CCN(C(F)(F)F)CC1 + ClCl (chlorine) → C#CC1(Cl)CCN(C(F)(F)F)CC1 + Cl (hydrogen chloride)	-1.256
C#CC1CCN(C(N)=O)CC1 + ClCl (chlorine) → C#CC1(Cl)CCN(C(N)=O)CC1 + Cl (hydrogen chloride)	-1.271
C#CC1CCN(C(N)=O)CC1 + ClCl (chlorine) → C#CC1CCN(C(N)=O)C(Cl)C1 + Cl (hydrogen chloride)	-1.482
C#CC1CCN(C2CC2)CC1 + [H][H] (hydrogen) → C#CC1CCN(C(C)C)CC1	-1.516
C#CC1CCN(C2CC2)CC1 + ClCl (chlorine) → C#CC1CCN(C2(Cl)CC2)CC1 + Cl (hydrogen chloride)	-1.431